## Bond lengths and angles (calculated, isolated molecules, atoms numbered as in the SMILES, hydrogens last)

### FC(F)/C=C\C=C/c1ccco1

{"bond": "F1-C2", "length_angstrom": 1.363}
{"bond": "C2-F3", "length_angstrom": 1.364}
{"bond": "C2-C4", "length_angstrom": 1.485}
{"bond": "C4=C5", "length_angstrom": 1.343}
{"bond": "C5-C6", "length_angstrom": 1.451}
{"bond": "C6=C7", "length_angstrom": 1.351}
{"bond": "C7-C8", "length_angstrom": 1.440}
{"bond": "C8:C9", "length_angstrom": 1.366}
{"bond": "C9:C10", "length_angstrom": 1.426}
{"bond": "C10:C11", "length_angstrom": 1.356}
{"bond": "C11:O12", "length_angstrom": 1.359}
{"bond": "O12:C8", "length_angstrom": 1.366}

{"angle": "F1-C2-F3", "value_degrees": 106.2}
{"angle": "F1-C2-C4", "value_degrees": 109.6}
{"angle": "F3-C2-C4", "value_degrees": 110.0}
{"angle": "C2-C4-C5", "value_degrees": 125.7}
{"angle": "C4-C5-C6", "value_degrees": 125.7}
{"angle": "C5-C6-C7", "value_degrees": 126.6}
{"angle": "C6-C7-C8", "value_degrees": 130.3}
{"angle": "C7-C8-C9", "value_degrees": 129.4}
{"angle": "C7-C8-O12", "value_degrees": 121.0}
{"angle": "C9-C8-O12", "value_degrees": 109.5}
{"angle": "C8-C9-C10", "value_degrees": 106.7}
{"angle": "C9-C10-C11", "value_degrees": 105.9}
{"angle": "C10-C11-O12", "value_degrees": 110.8}
{"angle": "C11-O12-C8", "value_degrees": 107.0}

### Sc1cc(S)[nH]n1

{"bond": "S1-C2", "length_angstrom": 1.751}
{"bond": "C2:C3", "length_angstrom": 1.409}
{"bond": "C3:C4", "length_angstrom": 1.379}
{"bond": "C4-S5", "length_angstrom": 1.750}
{"bond": "C4:N6", "length_angstrom": 1.353}
{"bond": "N6:N7", "length_angstrom": 1.344}
{"bond": "N7:C2", "length_angstrom": 1.331}

{"angle": "S1-C2-C3", "value_degrees": 126.2}
{"angle": "S1-C2-N7", "value_degrees": 121.8}
{"angle": "C3-C2-N7", "value_degrees": 112.0}
{"angle": "C2-C3-C4", "value_degrees": 104.3}
{"angle": "C3-C4-S5", "value_degrees": 131.5}
{"angle": "C3-C4-N6", "value_degrees": 106.4}
{"angle": "S5-C4-N6", "value_degrees": 122.0}
{"angle": "C4-N6-N7", "value_degrees": 113.1}
{"angle": "N6-N7-C2", "value_degrees": 104.2}

### NCc1ccc(C(=O)N2COC[C@@H]3CCCCC[C@@H]32)cn1

{"bond": "N1-C2", "length_angstrom": 1.456}
{"bond": "C2-C3", "length_angstrom": 1.511}
{"bond": "C3:C4", "length_angstrom": 1.392}
{"bond": "C4:C5", "length_angstrom": 1.388}
{"bond": "C5:C6", "length_angstrom": 1.391}
{"bond": "C6-C7", "length_angstrom": 1.495}
{"bond": "C7=O8", "length_angstrom": 1.222}
{"bond": "C7-N9", "length_angstrom": 1.366}
{"bond": "N9-C10", "length_angstrom": 1.439}
{"bond": "C10-O11", "length_angstrom": 1.405}
{"bond": "O11-C12", "length_angstrom": 1.422}
{"bond": "C12-C13", "length_angstrom": 1.525}
{"bond": "C13-C14", "length_angstrom": 1.524}
{"bond": "C14-C15", "length_angstrom": 1.528}
{"bond": "C15-C16", "length_angstrom": 1.545}
{"bond": "C16-C17", "length_angstrom": 1.527}
{"bond": "C17-C18", "length_angstrom": 1.546}
{"bond": "C18-C19", "length_angstrom": 1.531}
{"bond": "C6:C20", "length_angstrom": 1.395}
{"bond": "C20:N21", "length_angstrom": 1.330}
{"bond": "N21:C3", "length_angstrom": 1.340}
{"bond": "C19-N9", "length_angstrom": 1.465}
{"bond": "C19-C13", "length_angstrom": 1.538}

{"angle": "N1-C2-C3", "value_degrees": 114.9}
{"angle": "C2-C3-C4", "value_degrees": 121.9}
{"angle": "C2-C3-N21", "value_degrees": 115.8}
{"angle": "C4-C3-N21", "value_degrees": 122.3}
{"angle": "C3-C4-C5", "value_degrees": 119.3}
{"angle": "C4-C5-C6", "value_degrees": 118.6}
{"angle": "C5-C6-C7", "value_degrees": 123.4}
{"angle": "C5-C6-C20", "value_degrees": 118.0}
{"angle": "C7-C6-C20", "value_degrees": 118.4}
{"angle": "C6-C7-O8", "value_degrees": 119.7}
{"angle": "C6-C7-N9", "value_degrees": 118.3}
{"angle": "O8-C7-N9", "value_degrees": 122.0}
{"angle": "C7-N9-C10", "value_degrees": 125.8}
{"angle": "C7-N9-C19", "value_degrees": 119.0}

### COCn1nc(C(F)(F)F)c(C#N)c1C#N

{"bond": "C1-O2", "length_angstrom": 1.423}
{"bond": "O2-C3", "length_angstrom": 1.380}
{"bond": "C3-N4", "length_angstrom": 1.464}
{"bond": "N4:N5", "length_angstrom": 1.337}
{"bond": "N5:C6", "length_angstrom": 1.323}
{"bond": "C6-C7", "length_angstrom": 1.498}
{"bond": "C7-F8", "length_angstrom": 1.325}
{"bond": "C7-F9", "length_angstrom": 1.335}
{"bond": "C7-F10", "length_angstrom": 1.334}
{"bond": "C6:C11", "length_angstrom": 1.410}
{"bond": "C11-C12", "length_angstrom": 1.419}
{"bond": "C12#N13", "length_angstrom": 1.157}
{"bond": "C11:C14", "length_angstrom": 1.386}
{"bond": "C14-C15", "length_angstrom": 1.419}
{"bond": "C15#N16", "length_angstrom": 1.158}
{"bond": "C14:N4", "length_angstrom": 1.355}

{"angle": "C1-O2-C3", "value_degrees": 113.4}
{"angle": "O2-C3-N4", "value_degrees": 112.3}
{"angle": "C3-N4-N5", "value_degrees": 120.5}
{"angle": "C3-N4-C14", "value_degrees": 127.1}
{"angle": "N5-N4-C14", "value_degrees": 112.2}
{"angle": "N4-N5-C6", "value_degrees": 105.5}
{"angle": "N5-C6-C7", "value_degrees": 121.0}
{"angle": "N5-C6-C11", "value_degrees": 111.7}
{"angle": "C7-C6-C11", "value_degrees": 127.3}
{"angle": "C6-C7-F8", "value_degrees": 111.5}
{"angle": "C6-C7-F9", "value_degrees": 110.9}
{"angle": "C6-C7-F10", "value_degrees": 110.3}
{"angle": "F8-C7-F9", "value_degrees": 108.2}
{"angle": "F8-C7-F10", "value_degrees": 108.5}

### Cc1c(Cl)cccc1Cc1ccccc1

{"bond": "C1-C2", "length_angstrom": 1.501}
{"bond": "C2:C3", "length_angstrom": 1.396}
{"bond": "C3-Cl4", "length_angstrom": 1.737}
{"bond": "C3:C5", "length_angstrom": 1.389}
{"bond": "C5:C6", "length_angstrom": 1.386}
{"bond": "C6:C7", "length_angstrom": 1.389}
{"bond": "C7:C8", "length_angstrom": 1.393}
{"bond": "C8-C9", "length_angstrom": 1.508}
{"bond": "C9-C10", "length_angstrom": 1.513}
{"bond": "C10:C11", "length_angstrom": 1.394}
{"bond": "C11:C12", "length_angstrom": 1.391}
{"bond": "C12:C13", "length_angstrom": 1.390}
{"bond": "C13:C14", "length_angstrom": 1.391}
{"bond": "C14:C15", "length_angstrom": 1.390}
{"bond": "C8:C2", "length_angstrom": 1.406}
{"bond": "C15:C10", "length_angstrom": 1.395}

{"angle": "C1-C2-C3", "value_degrees": 120.5}
{"angle": "C1-C2-C8", "value_degrees": 122.2}
{"angle": "C3-C2-C8", "value_degrees": 117.3}
{"angle": "C2-C3-Cl4", "value_degrees": 119.5}
{"angle": "C2-C3-C5", "value_degrees": 122.9}
{"angle": "Cl4-C3-C5", "value_degrees": 117.6}
{"angle": "C3-C5-C6", "value_degrees": 118.9}
{"angle": "C5-C6-C7", "value_degrees": 119.6}
{"angle": "C6-C7-C8", "value_degrees": 121.3}
{"angle": "C7-C8-C9", "value_degrees": 119.1}
{"angle": "C7-C8-C2", "value_degrees": 120.0}
{"angle": "C9-C8-C2", "value_degrees": 121.0}
{"angle": "C8-C9-C10", "value_degrees": 113.8}
{"angle": "C9-C10-C11", "value_degrees": 120.4}

### CC[C@@H]1C[C@](C(N)=O)([C@@H](O)F)NCN1

{"bond": "C1-C2", "length_angstrom": 1.523}
{"bond": "C2-C3", "length_angstrom": 1.519}
{"bond": "C3-C4", "length_angstrom": 1.522}
{"bond": "C4-C5", "length_angstrom": 1.529}
{"bond": "C5-C6", "length_angstrom": 1.541}
{"bond": "C6-N7", "length_angstrom": 1.352}
{"bond": "C6=O8", "length_angstrom": 1.216}
{"bond": "C5-C9", "length_angstrom": 1.535}
{"bond": "C9-O10", "length_angstrom": 1.370}
{"bond": "C9-F11", "length_angstrom": 1.392}
{"bond": "C5-N12", "length_angstrom": 1.470}
{"bond": "N12-C13", "length_angstrom": 1.458}
{"bond": "C13-N14", "length_angstrom": 1.454}
{"bond": "N14-C3", "length_angstrom": 1.463}

{"angle": "C1-C2-C3", "value_degrees": 113.6}
{"angle": "C2-C3-C4", "value_degrees": 111.0}
{"angle": "C2-C3-N14", "value_degrees": 110.7}
{"angle": "C4-C3-N14", "value_degrees": 107.4}
{"angle": "C3-C4-C5", "value_degrees": 111.3}
{"angle": "C4-C5-C6", "value_degrees": 109.8}
{"angle": "C4-C5-C9", "value_degrees": 110.7}
{"angle": "C4-C5-N12", "value_degrees": 112.9}
{"angle": "C6-C5-C9", "value_degrees": 105.0}
{"angle": "C6-C5-N12", "value_degrees": 111.7}
{"angle": "C9-C5-N12", "value_degrees": 106.5}
{"angle": "C5-C6-N7", "value_degrees": 116.1}
{"angle": "C5-C6-O8", "value_degrees": 120.4}
{"angle": "N7-C6-O8", "value_degrees": 123.4}